Bond dissociation enthalpy by substituent, computed (gas phase, 298.15 K, ±2 kJ/mol)

substituent	molecule	product	bond dissociation enthalpy (kJ/mol)
H	CNC(=O)NCC(=O)OC	CNC(=O)[N]CC(=O)OC + [H]	435.2
vinyl	C=CCNC(=O)NCC(=O)OC	C=CCNC(=O)[N]CC(=O)OC + [H]	435.8
benzyl	COC(=O)CNC(=O)NCCc1ccccc1	COC(=O)C[N]C(=O)NCCc1ccccc1 + [H]	438.1
acetyl	COC(=O)CNC(=O)NCC(C)=O	COC(=O)C[N]C(=O)NCC(C)=O + [H]	438.2
mercapto	COC(=O)CNC(=O)NCS	COC(=O)C[N]C(=O)NCS + [H]	438.5
trifluoromethyl	COC(=O)CNC(=O)NCC(F)(F)F	COC(=O)C[N]C(=O)NCC(F)(F)F + [H]	439.2
fluoro	COC(=O)CNC(=O)NCF	COC(=O)C[N]C(=O)NCF + [H]	442.6
carboxy	COC(=O)CNC(=O)NCC(=O)O	COC(=O)C[N]C(=O)NCC(=O)O + [H]	445.9